Reaction energies, computed (isolated molecules, 298.15 K, ±0.03 eV)

{"reaction": "COc1ccc(N2C=CNC=C2)cc1 + O[N+](=O)[O-] -> COc1ccc(N2C=CNC=C2)c([N+](=O)[O-])c1 + O", "type": "nitration of the aromatic ring with nitric acid", "heat_of_reaction_ev": -1.134, "delta_g_ev": -1.062, "log10_k": 17.9}
{"reaction": "COc1ccc(N2C=CNC=C2)cc1 + Br -> COc1ccc(N2C=CNC(Br)C2)cc1", "type": "addition of hydrogen bromide to the C=C bond", "heat_of_reaction_ev": -0.874, "delta_g_ev": -0.364, "log10_k": 6.2}
{"reaction": "COc1ccc(N2C=CNC=C2)cc1 + Br -> COc1ccc(N2C=CNCC2Br)cc1", "type": "addition of hydrogen bromide to the C=C bond", "heat_of_reaction_ev": -0.895, "delta_g_ev": -0.393, "log10_k": 6.6}
{"reaction": "COc1ccc(N2C=CNC=C2)cc1 + BrBr -> COc1ccc(N2C=CNC(Br)C2Br)cc1", "type": "addition of bromine to the C=C bond", "heat_of_reaction_ev": -1.588, "delta_g_ev": -1.065, "log10_k": 18.0}
{"reaction": "CP(C)N1C=CNC=C1 + O -> CP(C)N1C=CNCC1O", "type": "addition of water to the C=C bond", "heat_of_reaction_ev": -0.656, "delta_g_ev": -0.123, "log10_k": 2.1}
{"reaction": "CP(C)N1C=CNC=C1 + [H][H] -> CP(C)N1C=CNCC1", "type": "hydrogenation of the C=C bond", "heat_of_reaction_ev": -1.121, "delta_g_ev": -0.721, "log10_k": 12.2}
{"reaction": "CP(C)N1C=CNC=C1 + Cl -> CP(C)N1C=CNC(Cl)C1", "type": "addition of hydrogen chloride to the C=C bond", "heat_of_reaction_ev": -0.755, "delta_g_ev": -0.254, "log10_k": 4.3}
{"reaction": "CP(C)N1C=CNC=C1 + Br -> CP(C)N1C=CNC(Br)C1", "type": "addition of hydrogen bromide to the C=C bond", "heat_of_reaction_ev": -0.869, "delta_g_ev": -0.369, "log10_k": 6.2}
{"reaction": "CS(=O)N1C=CNC=C1 + Cl -> CS(=O)N1C=CNC(Cl)C1", "type": "addition of hydrogen chloride to the C=C bond", "heat_of_reaction_ev": -0.614, "delta_g_ev": -0.135, "log10_k": 2.3}
{"reaction": "CS(=O)N1C=CNC=C1 + Br -> CS(=O)N1C=CNCC1Br", "type": "addition of hydrogen bromide to the C=C bond", "heat_of_reaction_ev": -0.671, "delta_g_ev": -0.193, "log10_k": 3.3}
{"reaction": "CS(=O)N1C=CNC=C1 + O -> CS(=O)N1C=CNC(O)C1", "type": "addition of water to the C=C bond", "heat_of_reaction_ev": -0.569, "delta_g_ev": -0.057, "log10_k": 1.0}
{"reaction": "CS(=O)N1C=CNC=C1 + Br -> CS(=O)N1C=CNC(Br)C1", "type": "addition of hydrogen bromide to the C=C bond", "heat_of_reaction_ev": -0.707, "delta_g_ev": -0.224, "log10_k": 3.8}
{"reaction": "CSN1C=CNC=C1 + Cl -> CSN1C=CNC(Cl)C1", "type": "addition of hydrogen chloride to the C=C bond", "heat_of_reaction_ev": -0.602, "delta_g_ev": -0.135, "log10_k": 2.3}
{"reaction": "CSN1C=CNC=C1 + O -> CSN1C=CNC(O)C1", "type": "addition of water to the C=C bond", "heat_of_reaction_ev": -0.568, "delta_g_ev": -0.061, "log10_k": 1.0}
{"reaction": "CSN1C=CNC=C1 + Cl -> CSN1C=CNCC1Cl", "type": "addition of hydrogen chloride to the C=C bond", "heat_of_reaction_ev": -0.643, "delta_g_ev": -0.166, "log10_k": 2.8}
{"reaction": "CSN1C=CNC=C1 + Br -> CSN1C=CNC(Br)C1", "type": "addition of hydrogen bromide to the C=C bond", "heat_of_reaction_ev": -0.727, "delta_g_ev": -0.258, "log10_k": 4.4}